Acidities of CSCN=CCC(N)=O, computed (gas phase, 298.15 K, from a machine-learned potential, ±2 kJ/mol):

| ion formed | atom | deprotonation enthalpy (kJ/mol) |
| --- | --- | --- |
| CSCN=C[CH-]C(N)=O | C | 1432 |
| CSCN=CCC([NH-])=O | N | 1476 |